Tautomeric equilibria, calculated (gas phase, 298.15 K, ±0.4 kcal/mol)

tautomer A,tautomer B,ΔH (A to B) (kcal/mol),ΔG (A to B) (kcal/mol)
C#CC=CC=C(O)OC,C#CC=CCC(=O)OC,-18.0,-18.4
C#CCC=CC(C)=O,C#CC=CCC(C)=O,-1.3,-1.2
C#CC=CCC(=C)O,C#CC=CCC(C)=O,-11.8,-12.2
C#CCC=CC(=C)O,C#CC=CCC(C)=O,-11.2,-11.8
C#CC=CC=C(C)O,C#CC=CCC(C)=O,-5.1,-5.4
C#CC=CCOC(=C)O,C#CC=CCOC(C)=O,-25.9,-26.3
C=CC=CCC(=N)O,C=CC=CCC(N)=O,-10.2,-10.6
CC=CC=CC(N)=O,C=CC=CCC(N)=O,4.7,5.2
CC=CC=CC(=N)O,C=CC=CCC(N)=O,-6.0,-6.4
C=CC=CC=C(N)O,C=CC=CCC(N)=O,-16.6,-16.7
C=CC=CCNC(=C)O,C=CC=CCNC(C)=O,-24.7,-25.6
C=CC=CCN=C(C)O,C=CC=CCNC(C)=O,-13.0,-13.4
C=CC=CC=[N+]([O-])O,C=CC=CC[N+](=O)[O-],-6.3,-6.7